Geometry and vibrations of C=CC/C=C\CC1CC1, C9H14, calculated (gas phase, Å, at the energy minimum)

Harmonic vibrations (cm^-1): 30, 37, 72, 130, 159, 238, 296, 351, 368, 454, 527, 586, 608, 727, 779, 814, 846, 891, 906, 936, 947, 954, 992, 1006, 1012, 1024, 1046, 1063, 1075, 1104, 1137, 1160, 1200, 1225, 1235, 1266, 1296, 1316, 1326, 1348, 1417, 1441, 1453, 1474, 1479, 1494, 1520, 1689, 1715, 3024, 3028, 3067, 3086, 3132, 3138, 3144, 3144, 3154, 3155, 3157, 3224, 3238, 3241
Zero-point energy: 538.9 kJ/mol
Entropy at 298.15 K (vibrations below 60 cm^-1 counted as 60): 413.2 J/(mol K)
Rotational constants (GHz): 2.457, 0.982, 0.809

23
C9H14
C 2.509 -1.037 -0.726
C 1.595 -2.005 -0.695
C 0.466 -2.104 0.296
C 0.569 -1.139 1.436
C -0.224 -0.091 1.676
C -1.379 0.378 0.844
C -1.097 1.714 0.197
C -1.811 2.075 -1.072
C -0.341 1.744 -1.097
H 2.496 -0.228 -0.008
H 3.289 -1.034 -1.473
H 1.638 -2.795 -1.436
H 0.451 -3.124 0.693
H -0.479 -1.985 -0.237
H 1.391 -1.318 2.121
H -0.002 0.516 2.548
H -1.613 -0.343 0.060
H -2.270 0.462 1.472
H -0.900 2.526 0.885
H -2.103 3.102 -1.226
H -2.496 1.343 -1.476
H -0.042 0.792 -1.513
H 0.354 2.551 -1.269